Reaction enthalpies from bond strengths, computed (isolated molecules, 298.15 K, bond dissociation enthalpies in kJ/mol, from a machine-learned potential, ±2 kJ/mol)

CC(=O)OCNC(=O)CC=[N+]=[N-] + chloromethane (CCl) → methane (C) + CC(=O)OC(Cl)NC(=O)CC=[N+]=[N-]; broken H-C in CC(=O)OCNC(=O)CC=[N+]=[N-] 419, C-Cl in chloromethane (CCl) 350; formed H-C in methane (C) 438, C-Cl in CC(=O)OC(Cl)NC(=O)CC=[N+]=[N-] 338; ΔH 769 - 776 = -7 kJ/mol